Calculated effects of one substituent (isolated molecules, 298.15 K, ±0.5 kcal/mol)

Bond dissociation enthalpy:

substituent: molecule; product; bond dissociation enthalpy (kcal/mol)
- ethynyl: C#CC1CCN(CC)C1; C#CC1C[CH]N(CC)C1 + [H]; 90.9
- hydroxymethyl: CCN1CCC(CO)C1; CCN1[CH]CC(CO)C1 + [H]; 93.1
- bromo: CCN1CCC(Br)C1; CCN1[CH]CC(Br)C1 + [H]; 91.2
- benzyl: CCN1CCC(Cc2ccccc2)C1; CCN1[CH]CC(Cc2ccccc2)C1 + [H]; 90.9
- formyl: CCN1CCC(C=O)C1; CCN1[CH]CC(C=O)C1 + [H]; 91.4
- acetyl: CCN1CCC(C(C)=O)C1; CCN1[CH]CC(C(C)=O)C1 + [H]; 91.3
- H: CCN1CCCC1; CCN1[CH]CCC1 + [H]; 91.0
- nitro: CCN1CCC([N+](=O)[O-])C1; CCN1[CH]CC([N+](=O)[O-])C1 + [H]; 92.8

- methylthio: CSCC(C)CN; [CH2]C(CN)CSC + [H]; 101.7
- methylsulfonyl: CC(CN)CS(C)(=O)=O; [CH2]C(CN)CS(C)(=O)=O + [H]; 102.9
- mercapto: CC(CN)CS; [CH2]C(CN)CS + [H]; 101.6
- phenyl: CC(CN)Cc1ccccc1; [CH2]C(CN)Cc1ccccc1 + [H]; 101.2
- benzyl: CC(CN)CCc1ccccc1; [CH2]C(CN)CCc1ccccc1 + [H]; 101.4
- carboxy: CC(CN)CC(=O)O; [CH2]C(CN)CC(=O)O + [H]; 102.0
- hydroxymethyl: CC(CN)CCO; [CH2]C(CN)CCO + [H]; 101.6
- aminomethyl: CC(CN)CCN; [CH2]C(CN)CCN + [H]; 101.3

Proton affinity:

substituent: molecule; product; proton affinity (kcal/mol)
- 4-methylphenyl: Cc1ccc(CC(N)=O)cc1; Cc1ccc(CC(N)=[OH+])cc1; 215.5
- silyl: NC(=O)C[SiH3]; NC(=[OH+])C[SiH3]; 210.7
- isopropenyl: C=C(C)CC(N)=O; C=C(C)CC(N)=[OH+]; 212.7
- amino: NCC(N)=O; NCC(N)=[OH+]; 210.6
- acetyl: CC(=O)CC(N)=O; CC(=O)CC(N)=[OH+]; 214.1
- carboxy: NC(=O)CC(=O)O; NC(=[OH+])CC(=O)O; 210.8
- mercapto: NC(=O)CS; NC(=[OH+])CS; 207.6
- methylsulfinyl: CS(=O)CC(N)=O; CS(=O)CC(N)=[OH+]; 211.1